# Computed electron affinities of radicals (isolated molecules, 298.15 K, from a machine-learned potential, ±0.02 eV)

radical	anion	electron affinity (eV)
[CH2]C(=O)NC=CC(O)CC(=O)O	[CH2-]C(=O)NC=CC(O)CC(=O)O	2.071
CC(=O)[N]C=CC(O)CC(=O)O	CC(=O)[N-]C=CC(O)CC(=O)O	2.713
CC(=O)NC=CC(O)[CH]C(=O)O	CC(=O)NC=CC(O)[CH-]C(=O)O	2.567
CC(=O)NC=CC(O)CC([O])=O	CC(=O)NC=CC(O)CC(=O)[O-]	4.320
[CH2]C(=O)OC=CC(O)c1ccccc1	[CH2-]C(=O)OC=CC(O)c1ccccc1	2.495
CC(=O)OC=CC([O])c1ccccc1	CC(=O)OC=CC([O-])c1ccccc1	2.569
CC(C)(C)C([O])C=CC=O	CC(C)(C)C([O-])C=CC=O	2.720
CC(C)(C)C=CC([O])c1ccc(C(F)(F)F)cc1	CC(C)(C)C=CC([O-])c1ccc(C(F)(F)F)cc1	2.691
CC(C)C=CC([O])c1ccc(C(F)(F)F)cc1	CC(C)C=CC([O-])c1ccc(C(F)(F)F)cc1	2.684
CC([O])C=CC#N	CC([O-])C=CC#N	2.755
CC([O])C=CC=O	CC([O-])C=CC=O	2.603
CC=CC([O])Cc1ccccc1	CC=CC([O-])Cc1ccccc1	2.306
CCC([O])C=C[N+](=O)[O-]	CCC([O-])C=C[N+](=O)[O-]	2.861